**Electron affinities of radicals, calculated (gas phase, 298.15 K, from a machine-learned potential, ±0.5 kcal/mol)**

radical: anion | electron affinity (kcal/mol)
- [CH2]C(=O)c1ccc(C(C)(C)C)s1: [CH2-]C(=O)c1ccc(C(C)(C)C)s1 | 48.3
- CC(=O)Oc1ccc([O])s1: CC(=O)Oc1ccc([O-])s1 | 51.6
- [CH2]C(=O)Oc1ccc(O)s1: [CH2-]C(=O)Oc1ccc(O)s1 | 52.1
- CC(=O)Oc1ccc([S])s1: CC(=O)Oc1ccc([S-])s1 | 56.1
- [CH2]C(=O)Oc1ccc(S)s1: [CH2-]C(=O)Oc1ccc(S)s1 | 56.8